# Bonds broken and formed, calculated (isolated molecules, 298.15 K, bond dissociation enthalpies in kJ/mol, ±2 kJ/mol)

N#CCCC1CCC1 + ClCl -> N#CC(Cl)CC1CCC1 + Cl: ΔH -101.4 kJ/mol
  broken: C-H in N#CCCC1CCC1 389.6, Cl-Cl in ClCl 242.0
  formed: C-Cl in N#CC(Cl)CC1CCC1 301.9, H-Cl in Cl 431.1